**Reaction enthalpies from bond strengths (computed, isolated molecules, 298.15 K, bond dissociation enthalpies in kJ/mol, machine-learned potential, ±2 kJ/mol)**

COc1cnncn1 + methane, C -> dimethyl ether, COC + c1cnncn1; broken O-C in COc1cnncn1 439.7, C-H in methane, C 438.0; formed O-C in dimethyl ether, COC 349.5, C-H in c1cnncn1 440.6; ΔH 877.7 - 790.1 = 87.6 kJ/mol